One bond to hydrogen stretched or pressed, computed positions (Å) and forces (eV/Å, ±0.009). Atoms in the order of the SMILES, hydrogens last

molecule                        bond    relaxed length (Å)  length (Å)  force on H, away from its neighbour (eV/Å)  energy above the relaxed shape (eV)
C=C(C)C[C@@H](OC(F)(F)F)C(=O)O  C4–H19  1.092               1.004       3.678                                       0.148
N/C=N\C(=O)CCCO                 C7–H15  1.091               1.309       -3.864                                      0.516

## C=C(C)C[C@@H](OC(F)(F)F)C(=O)O

atom  x (Å)   y (Å)   z (Å)   Fx (eV/Å)  Fy (eV/Å)  Fz (eV/Å)
C1    -0.800  2.367   1.236   0.002      0.020      0.035
C2    -0.922  1.045   1.112   0.052      0.045      0.004
C3    -0.981  0.126   2.296   0.028      0.012      -0.010
C4    -1.004  0.411   -0.250  2.960      1.796      0.286
C5    0.134   -0.566  -0.528  0.097      0.020      0.009
O6    -0.035  -0.983  -1.888  -0.023     0.014      0.002
C7    0.556   -2.144  -2.209  0.013      -0.010     0.008
F8    0.388   -2.352  -3.499  -0.008     -0.001     -0.014
F9    1.866   -2.142  -1.942  0.004      0.002      0.006
F10   0.034   -3.181  -1.543  -0.005     0.001      -0.001
C11   1.476   0.105   -0.295  -0.008     -0.007     -0.010
O12   2.119   -0.048  0.707   0.007      0.004      -0.004
O13   1.818   0.930   -1.293  0.000      -0.009     0.015
H14   -0.751  3.011   0.369   0.006      0.000      -0.009
H15   -0.750  2.835   2.210   -0.008     -0.006     -0.004
H16   -0.098  -0.514  2.333   -0.014     0.004      0.003
H17   -1.023  0.691   3.224   -0.008     -0.004     -0.002
H18   -1.858  -0.521  2.242   -0.013     -0.015     0.003
H19   -1.859  -0.107  -0.344  -3.132     -1.899     -0.332
H20   -0.984  1.174   -1.027  0.056      0.023      0.020
H21   0.089   -1.428  0.135   -0.008     0.008      -0.005
H22   2.657   1.335   -1.038  -0.001     0.001      -0.003

## N/C=N\C(=O)CCCO

atom  x (Å)   y (Å)   z (Å)   Fx (eV/Å)  Fy (eV/Å)  Fz (eV/Å)
N1    0.548   -2.720  1.723   -0.004     0.012      -0.011
C2    0.504   -1.401  1.890   0.004      0.020      -0.033
N3    0.521   -0.472  0.975   -0.001     -0.027     0.026
C4    0.569   -0.850  -0.365  0.006      0.022      0.050
O5    0.567   -2.009  -0.766  0.001      -0.029     -0.021
C6    0.633   0.302   -1.334  -0.172     -0.112     -0.047
C7    -0.672  1.105   -1.474  -2.526     -2.019     0.024
C8    -0.887  2.194   -0.432  -0.253     -0.166     0.018
O9    -1.241  1.716   0.845   0.015      0.065      0.022
H10   0.531   -3.326  2.520   -0.001     -0.005     0.007
H11   0.569   -3.068  0.773   0.002      -0.001     0.000
H12   0.455   -1.070  2.922   -0.001     0.004      0.001
H13   1.433   0.975   -1.018  -0.016     0.038      0.016
H14   0.903   -0.127  -2.297  -0.013     0.002      -0.001
H15   -1.703  0.298   -1.478  3.038      2.387      -0.006
H16   -0.647  1.591   -2.452  -0.146     -0.114     -0.010
H17   -1.707  2.836   -0.754  0.029      -0.025     0.006
H18   0.015   2.819   -0.379  0.034      -0.035     -0.043
H19   -0.565  1.070   1.103   0.003      -0.013     0.000